## Conformers, calculated (gas phase, atoms numbered as in the SMILES, hydrogens last, machine-learned potential, ±0.1 kcal/mol)

### O/C=C/C=C/C=C\c1ccccc1

| conformer | shape | energy above the lowest (kcal/mol) |
| --- | --- | --- |
| 1 | H14-O1-C2-C3 0°; C2-C3-C4-C5 -180°; C4-C5-C6-C7 177°; C6-C7-C8-C9 142° | 0.00 |
| 2 | H14-O1-C2-C3 -180°; C2-C3-C4-C5 -179°; C4-C5-C6-C7 177°; C6-C7-C8-C9 142° | 1.03 |
| 3 | H14-O1-C2-C3 -3°; C2-C3-C4-C5 -30°; C4-C5-C6-C7 -176°; C6-C7-C8-C9 40° | 3.13 |
| 4 | H14-O1-C2-C3 0°; C2-C3-C4-C5 179°; C4-C5-C6-C7 34°; C6-C7-C8-C9 44° | 3.93 |

### O/C=C/C=C\C=C\c1ccccc1

| conformer | shape | energy above the lowest (kcal/mol) |
| --- | --- | --- |
| 1 | H14-O1-C2-C3 0°; C2-C3-C4-C5 180°; C4-C5-C6-C7 -179°; C6-C7-C8-C9 -174° | 0.00 |
| 2 | H14-O1-C2-C3 180°; C2-C3-C4-C5 -180°; C4-C5-C6-C7 180°; C6-C7-C8-C9 -1° | 0.90 |
| 3 | H14-O1-C2-C3 2°; C2-C3-C4-C5 41°; C4-C5-C6-C7 -174°; C6-C7-C8-C9 -176° | 2.95 |
| 4 | H14-O1-C2-C3 1°; C2-C3-C4-C5 -177°; C4-C5-C6-C7 39°; C6-C7-C8-C9 16° | 3.12 |
| 5 | H14-O1-C2-C3 -175°; C2-C3-C4-C5 39°; C4-C5-C6-C7 -170°; C6-C7-C8-C9 15° | 3.94 |

### CNC[Si](C)(C)c1n[nH]c(/C=N/O)n1

| conformer | shape | energy above the lowest (kcal/mol) |
| --- | --- | --- |
| 1 | C1-N2-C3-Si4 179°; N2-C3-Si4-C5 59°; C3-Si4-C7-N8 -160°; N9-C10-C11-N12 0°; C11-N12-O13-H29 180°; hydrogen bond N2-H···N14 2.30 Å | 0.00 |
| 2 | C1-N2-C3-Si4 -179°; N2-C3-Si4-C5 -175°; C3-Si4-C7-N8 6°; N9-C10-C11-N12 1°; C11-N12-O13-H29 -180° | 0.02 |
| 3 | C1-N2-C3-Si4 -178°; N2-C3-Si4-C5 69°; C3-Si4-C7-N8 116°; N9-C10-C11-N12 1°; C11-N12-O13-H29 -179° | 1.41 |

### CNC[Si](C)(C)c1n[nH]c(/C=N\O)n1

| conformer | shape | energy above the lowest (kcal/mol) |
| --- | --- | --- |
| 1 | C1-N2-C3-Si4 179°; N2-C3-Si4-C5 59°; C3-Si4-C7-N8 -161°; N9-C10-C11-N12 0°; C11-N12-O13-H29 -180°; hydrogen bond N2-H···N14 2.30 Å; hydrogen bond N9-H···O13 2.13 Å | 0.00 |
| 2 | C1-N2-C3-Si4 179°; N2-C3-Si4-C5 60°; C3-Si4-C7-N8 14°; N9-C10-C11-N12 0°; C11-N12-O13-H29 180°; hydrogen bond N9-H···O13 2.12 Å | 0.06 |
| 3 | C1-N2-C3-Si4 -178°; N2-C3-Si4-C5 -52°; C3-Si4-C7-N8 -112°; N9-C10-C11-N12 0°; C11-N12-O13-H29 -180°; hydrogen bond N9-H···O13 2.13 Å | 1.38 |
| 4 | C1-N2-C3-Si4 -179°; N2-C3-Si4-C5 69°; C3-Si4-C7-N8 15°; N9-C10-C11-N12 0°; C11-N12-O13-H29 -180°; hydrogen bond N9-H···O13 2.13 Å | 1.58 |
| 5 | C1-N2-C3-Si4 -179°; N2-C3-Si4-C5 -49°; C3-Si4-C7-N8 52°; N9-C10-C11-N12 0°; C11-N12-O13-H29 -180°; hydrogen bond N9-H···O13 2.12 Å | 2.08 |

### N#Cc1ccc(OC(=O)[C@@H]2NCS[C@@H]2Br)n1C(F)(F)C(F)F

| conformer | shape | energy above the lowest (kcal/mol) |
| --- | --- | --- |
| 1 | C5-C6-O7-C8 104°; C6-O7-C8-O9 6°; O7-C8-C10-N11 -174°; C6-N16-C17-F18 -28°; N16-C17-C20-F21 177° | 0.00 |
| 2 | C5-C6-O7-C8 -12°; C6-O7-C8-O9 2°; O7-C8-C10-N11 -177°; C6-N16-C17-F18 52°; N16-C17-C20-F21 -180° | 0.26 |
| 3 | C5-C6-O7-C8 1°; C6-O7-C8-O9 8°; O7-C8-C10-N11 -173°; C6-N16-C17-F18 36°; N16-C17-C20-F21 59° | 0.42 |
| 4 | C5-C6-O7-C8 2°; C6-O7-C8-O9 -2°; O7-C8-C10-N11 9°; C6-N16-C17-F18 175°; N16-C17-C20-F21 -58° | 0.53 |
| 5 | C5-C6-O7-C8 -11°; C6-O7-C8-O9 -9°; O7-C8-C10-N11 12°; C6-N16-C17-F18 -36°; N16-C17-C20-F21 -60° | 1.42 |

### N#Cc1ccc(OC(=O)[C@@H]2NCS[C@H]2Br)n1C(F)(F)C(F)F

| conformer | shape | energy above the lowest (kcal/mol) |
| --- | --- | --- |
| 1 | C5-C6-O7-C8 4°; C6-O7-C8-O9 4°; O7-C8-C10-N11 -11°; C6-N16-C17-F18 60°; N16-C17-C20-F21 -54° | 0.00 |
| 2 | C5-C6-O7-C8 -1°; C6-O7-C8-O9 -1°; O7-C8-C10-N11 -5°; C6-N16-C17-F18 -147°; N16-C17-C20-F21 -58° | 1.57 |
| 3 | C5-C6-O7-C8 17°; C6-O7-C8-O9 -3°; O7-C8-C10-N11 -164°; C6-N16-C17-F18 -43°; N16-C17-C20-F21 -61° | 2.01 |
| 4 | C5-C6-O7-C8 94°; C6-O7-C8-O9 3°; O7-C8-C10-N11 -141°; C6-N16-C17-F18 158°; N16-C17-C20-F21 -58° | 2.18 |
| 5 | C5-C6-O7-C8 16°; C6-O7-C8-O9 3°; O7-C8-C10-N11 58°; C6-N16-C17-F18 41°; N16-C17-C20-F21 -56° | 2.90 |